**Proton affinities (calculated, isolated molecules, 298.15 K, ±2 kJ/mol)**

O=C(O)C1COC(CO)C1:

ion formed	atom	proton affinity (kJ/mol)
OCC1CC(C(O)=[OH+])CO1	O	890
O=C(O)C1C[OH+]C(CO)C1	O	856

CC1(C(=O)O)CCCCCC1:

ion formed	atom	proton affinity (kJ/mol)
CC1(C(O)=[OH+])CCCCCC1	O	834

C=CCOC(C=C)[N+](=O)[O-]:

ion formed	atom	proton affinity (kJ/mol)
C=CC[OH+]C(C=C)[N+](=O)[O-]	O	785

C=NOC(=O)Cc1ccccc1:

ion formed	atom	proton affinity (kJ/mol)
C=NOC(=[OH+])Cc1ccccc1	O	864
C=[NH+]OC(=O)Cc1ccccc1	N	860

CCNC(=O)C(N)S:

ion formed	atom	proton affinity (kJ/mol)
CCNC(=O)C([NH3+])S	N	917
CCNC(=[OH+])C(N)S	O	917
CCNC(=O)C(N)[SH2+]	S	829

CC(=O)CC(=O)C=CF:

ion formed	atom	proton affinity (kJ/mol)
CC(=O)CC(=[OH+])C=CF	O	871

CCCC(O)CN:

ion formed	atom	proton affinity (kJ/mol)
CCCC(O)C[NH3+]	N	931

COP(=O)(Cc1ccc(C#N)cc1)OC:

ion formed	atom	proton affinity (kJ/mol)
COP(=[OH+])(Cc1ccc(C#N)cc1)OC	O	878
COP(=O)(Cc1ccc(C#[NH+])cc1)OC	N	829
COP(=O)(Cc1ccc(C#N)cc1)[OH+]C	O	751